# Calculated reaction enthalpies from bond strengths (gas phase, 298.15 K, bond dissociation enthalpies in kcal/mol, ±0.6 kcal/mol)

CC(=O)Nc1cc(OC(C)=O)cc([N+](=O)[O-])c1 + chloromethane, CCl -> CCC(=O)Nc1cc(OC(C)=O)cc([N+](=O)[O-])c1 + hydrogen chloride, Cl
Broken: C-H in CC(=O)Nc1cc(OC(C)=O)cc([N+](=O)[O-])c1 98.0, C-Cl in chloromethane, CCl 83.6
Formed: C-C in CCC(=O)Nc1cc(OC(C)=O)cc([N+](=O)[O-])c1 86.3, H-Cl in hydrogen chloride, Cl 103.0
ΔH = 181.6 - 189.3 = -7.7 kcal/mol

CC(C)c1ccc(Br)cc1 + hydrogen fluoride, F -> Fc1ccc(Br)cc1 + propane, CCC
Broken: C-C in CC(C)c1ccc(Br)cc1 101.5, F-H in hydrogen fluoride, F 136.3
Formed: C-F in Fc1ccc(Br)cc1 126.4, C-H in propane, CCC 98.4
ΔH = 237.8 - 224.8 = 13.0 kcal/mol